Enthalpies of isomers, computed (isolated molecules, 298.15 K)

**C15H13Br (±0.3 kcal/mol)**

| isomer | relative enthalpy (kcal/mol) |
| --- | --- |
| BrC/C=C/c1cccc(-c2ccccc2)c1 | 0.0 |
| BrC/C=C\c1cccc(-c2ccccc2)c1 | 0.7 |

**C9H11N5O2S2 (±0.3 kcal/mol)**

| isomer | relative enthalpy (kcal/mol) |
| --- | --- |
| CS(=O)(=O)CNc1ccc(/C=C\c2nnns2)[nH]1 | 0.0 |
| CS(=O)(=O)CNc1ccc(/C=C/c2nnns2)[nH]1 | 2.3 |

**C7H7ClO (±0.4 kcal/mol)**

| isomer | relative enthalpy (kcal/mol) |
| --- | --- |
| Oc1ccc(CCl)cc1 | 0.0 |
| C#CCCC(=C=O)CCl | 62.5 |

**C8H12F3NO (±0.2 kcal/mol)**

| isomer | relative enthalpy (kcal/mol) |
| --- | --- |
| NC(=O)[C@H]1CC[C@H](C(F)(F)F)CC1 | 0.0 |
| NC(=O)[C@H]1CC[C@@H](C(F)(F)F)CC1 | 1.3 |

**C8H10N6O3 (±0.7 kcal/mol)**

| isomer | relative enthalpy (kcal/mol) |
| --- | --- |
| NCOc1c(C(=O)c2nnco2)ncn1CN | 0.0 |
| CCc1nc(C(=O)C[C@@H](O)n2cnnn2)no1 | 20.5 |
| O=C(Nc1cnnnc1)[C@@H]1NCC[C@H]1[N+](=O)[O-] | 61.5 |

**C5H13N3 (±0.18 kcal/mol)**

| isomer | relative enthalpy (kcal/mol) |
| --- | --- |
| CN(/C=C\N)CCN | 0.0 |
| CN(/C=C/N)CCN | 3.9 |

**C16H25N3S (±0.3 kcal/mol)**

| isomer | relative enthalpy (kcal/mol) |
| --- | --- |
| CCc1cncnc1CC[C@@H]1CCN[C@@H]2CSCC[C@@H]12 | 0.0 |
| CCc1cncnc1CC[C@@H]1CCN[C@@H]2CSCC[C@H]12 | 3.2 |
| CCc1cncnc1CC[C@@H]1CCN[C@H]2CSCC[C@@H]12 | 4.2 |
| CCc1cncnc1CC[C@@H]1CCN[C@H]2CSCC[C@H]12 | 6.3 |

**C13H13NO2S (±0.7 kcal/mol)**

| isomer | relative enthalpy (kcal/mol) |
| --- | --- |
| Cc1ccc(N[C@@H](C(=O)O)c2cccs2)cc1 | 0.0 |
| O=C(O)[C@@H](Cc1ccccc1)Nc1cccs1 | 3.6 |
| CS(=O)(=O)Cc1cccc(-c2ccncc2)c1 | 11.6 |
| O=S(=O)(NCc1ccccc1)c1ccccc1 | 14.3 |
| Nc1ccc(CC(=O)SCc2ccco2)cc1 | 16.0 |
| CS(=O)(=O)c1cc(Cc2ccccc2)ccn1 | 17.4 |
| CS(=O)(=O)c1ncccc1Cc1ccccc1 | 18.0 |
| CS(=O)(=O)c1ccc(Cc2ccccc2)cn1 | 18.0 |
| CS(=O)(=O)c1cncc(Cc2ccccc2)c1 | 18.3 |
| CS(=O)(=O)/C=C/[C@@H]1C[C@H]1c1ccc(C#N)cc1 | 50.3 |
| CC(C)c1ccc(-c2ccc([N+](=O)[O-])cc2)s1 | 64.2 |
| COc1ccc(C[C@@H](N=O)c2cccs2)cc1 | 73.5 |